Calculated enthalpies of isomers (isolated molecules, 298.15 K)

C11H14N2O (±3 kJ/mol):

isomer: ΔH relative to the lowest isomer listed (kJ/mol)
- CN(C)c1cc2cccc(CO)c2[nH]1: 0
- CN(C)c1cccc2cc(CO)[nH]c12: 12
- CN(C)c1c[nH]c2cc(CO)ccc12: 30
- COc1cccc2cc(N(C)C)[nH]c12: 40

C14H19NO (±1.1 kJ/mol):

- C=CO[C@H](/C=C/C(C)C)c1ccc(N)cc1: 0
- C=CO[C@H](/C=C\C(C)C)c1ccc(N)cc1: 5